Computed enthalpies of isomers (isolated molecules, 298.15 K)

C15H17F3 (±0.012 eV)

isomer: ΔH relative to the lowest isomer listed (eV)
C=C[C@H](Cc1ccccc1)C[C@@H](C=C)C(F)(F)F: 0.000
C=C[C@H](Cc1ccccc1)C[C@H](C=C)C(F)(F)F: 0.059

C9H17NOSi (±0.01 eV)

C=C(C)[C@H]1NC(=O)[C@@H]1[Si](C)(C)C: 0.000
C=C(C)[C@H]1NC(=O)[C@H]1[Si](C)(C)C: 0.068

C11H12ClN3 (±0.011 eV)

C#C[C@]1(Cl)Cc2cncnc2C[C@@H]1NC: 0.000
C#C[C@]1(Cl)Cc2cncnc2C[C@H]1NC: 0.036

C6H9NO2 (±0.018 eV)

CC(=O)C[C@](C)(O)C#N: 0.000
CC(=O)CC[C@H](O)C#N: 0.137
C[C@](N)(O)c1ccco1: 0.291
C=C(C)[C@](O)(C#N)CO: 0.850
CC[C@](O)(C#N)[C@@H]1CO1: 1.355
C=C[C@](O)(C#N)COC: 1.448
C#CC[C@](N)(O)CC=O: 1.609
C#C[C@](N)(O)C[C@@H]1CO1: 2.783

C15H19FN4O3 (±0.014 eV)

O=C(Nc1ccccc1)[C@H](F)C(=O)N[C@@]12CNCN[C@@H]1COC2: 0.000
O=C(Nc1ccccc1)[C@H](F)C(=O)N[C@]12CNCN[C@H]1COC2: 0.016
O=C(Nc1ccccc1)[C@H](F)C(=O)N[C@@]12CNCN[C@H]1COC2: 0.061
O=C(Nc1ccccc1)[C@H](F)C(=O)N[C@]12CNCN[C@@H]1COC2: 0.130

C10H18O (±0.009 eV)

CC(=O)[C@H]1CCC[C@@H]1C(C)C: 0.000
CC(=O)[C@H]1CCC[C@H]1C(C)C: 0.069

C10H13N5O4S (±0.04 eV)

CNc1c(O)nnc2c(N)c(OC)cc(S(N)(=O)=O)c12: 0.000
NN[C@]12CSCC[C@@H]1c1cnnc([N+](=O)[O-])c1[C@H](O)O2: 3.656

C3H8O3 (±0.013 eV)

COC(C)(O)O: 0.000
OCCC(O)O: 0.082
glycerol, OCC(O)CO: 0.413
COCC(O)O: 0.608